Tautomers, calculated (isolated molecules, 298.15 K, ±0.4 to 1 kcal/mol):

tautomer A	tautomer B	ΔH (A to B) (kcal/mol)	ΔG (A to B) (kcal/mol)
OC(=CCNc1ncn[nH]1)N1CCCCC1	O=C(CCNc1ncn[nH]1)N1CCCCC1	-19.4	-19.8
O=C(CCNc1nc[nH]n1)N1CCCCC1	O=C(CCNc1ncn[nH]1)N1CCCCC1	-1.7	-1.3
OC(=CCN=c1[nH]cn[nH]1)N1CCCCC1	O=C(CCNc1ncn[nH]1)N1CCCCC1	-36.7	-36.6
O=C(CCNc1nnc[nH]1)N1CCCCC1	O=C(CCNc1ncn[nH]1)N1CCCCC1	-5.7	-5.7
OCC=C(O)C1(C(F)F)CNC1	O=C(CCO)C1(C(F)F)CNC1	-9.9	-9.7
OC(=CCOC1CCC2CCCCC2CCO1)c1ccccc1	O=C(CCOC1CCC2CCCCC2CCO1)c1ccccc1	-10.8	-10.7
OC(=CCc1ccccc1)N1CCCSC1CCCc1cocn1	O=C(CCc1ccccc1)N1CCCSC1CCCc1cocn1	-25.8	-26.7
OC(=CCl)Nc1cnoc1	O=C(CCl)Nc1cnoc1	-25.9	-25.4
OC(CCl)=Nc1cnoc1	O=C(CCl)Nc1cnoc1	-12.9	-13.0
OC(=CCl)n1ncnn1	O=C(CCl)n1ncnn1	-11.0	-11.5
OC(=CF)C1CC(F)Cc2ccccc21	O=C(CF)C1CC(F)Cc2ccccc21	-7.8	-7.8
OC(CF)=C1CC(F)Cc2ccccc21	O=C(CF)C1CC(F)Cc2ccccc21	-6.2	-6.3
O=C(CF)Nc1ccc(=C(O)O)c2c1CCC(O)C=2	O=C(CF)Nc1ccc(C(=O)O)c2c1CCC(O)C2	-45.5	-44.9
O=C(O)C1C=CC(NC(O)=CF)=C2CCC(O)C=C21	O=C(CF)Nc1ccc(C(=O)O)c2c1CCC(O)C2	-57.0	-56.2
OC(=CF)N=C1C=CC(=C(O)O)C2=C1CCC(O)C2	O=C(CF)Nc1ccc(C(=O)O)c2c1CCC(O)C2	-60.2	-60.2
O=C(O)C1C=CC(N=C(O)CF)=C2CCC(O)C=C21	O=C(CF)Nc1ccc(C(=O)O)c2c1CCC(O)C2	-42.1	-41.7
OC(CF)=Nc1nnsn1	O=C(CF)Nc1nnsn1	-8.1	-8.7
O=C(CF)N=c1nns[nH]1	O=C(CF)Nc1nnsn1	-19.2	-19.6
OC(=CF)N=c1nns[nH]1	O=C(CF)Nc1nnsn1	-40.8	-40.5
OC(=CF)Nc1nnsn1	O=C(CF)Nc1nnsn1	-20.0	-20.0
OC(=CF)n1cnnn1	O=C(CF)n1cnnn1	-15.9	-15.9
OCC(O)=C1CNCN1	O=C(CO)C1CNCN1	-9.7	-9.5
O=CC(O)C1CNCN1	O=C(CO)C1CNCN1	-3.3	-3.6
OC=C(O)C1CNCN1	O=C(CO)C1CNCN1	-7.6	-8.4